## Conformers (computed, gas phase, atoms numbered as in the SMILES, hydrogens last, ±0.4 kJ/mol)

### CC(=O)N/C=C\C(=O)CC(=O)O

conformer	shape	relative energy (kJ/mol)
1	C1-C2-N4-C5 179°; C2-N4-C5-C6 180°; C5-C6-C7-O8 1°; C6-C7-C9-C10 -153°; C7-C9-C10-O11 156°; hydrogen bond N4-H···O8 1.93 Å; hydrogen bond O12-H···O8 1.73 Å	0.0
2	C1-C2-N4-C5 178°; C2-N4-C5-C6 179°; C5-C6-C7-O8 1°; C6-C7-C9-C10 180°; C7-C9-C10-O11 -95°; hydrogen bond N4-H···O8 1.93 Å	3.6
3	C1-C2-N4-C5 -177°; C2-N4-C5-C6 -180°; C5-C6-C7-O8 0°; C6-C7-C9-C10 73°; C7-C9-C10-O11 -6°; hydrogen bond N4-H···O8 1.92 Å	5.0
4	C1-C2-N4-C5 -179°; C2-N4-C5-C6 180°; C5-C6-C7-O8 0°; C6-C7-C9-C10 -71°; C7-C9-C10-O11 -4°; hydrogen bond N4-H···O8 1.93 Å	5.0
5	C1-C2-N4-C5 179°; C2-N4-C5-C6 179°; C5-C6-C7-O8 1°; C6-C7-C9-C10 71°; C7-C9-C10-O11 -4°; hydrogen bond N4-H···O8 1.93 Å	5.3

### CC(=O)N/C=C/C(=O)CC1CC1

conformer	shape	relative energy (kJ/mol)
1	C1-C2-N4-C5 178°; C2-N4-C5-C6 -180°; C5-C6-C7-O8 177°; C6-C7-C9-C10 -78°; C7-C9-C10-C11 -76°	0.0
2	C1-C2-N4-C5 -179°; C2-N4-C5-C6 -179°; C5-C6-C7-O8 -179°; C6-C7-C9-C10 176°; C7-C9-C10-C11 -158°	0.2
3	C1-C2-N4-C5 0°; C2-N4-C5-C6 -180°; C5-C6-C7-O8 0°; C6-C7-C9-C10 -176°; C7-C9-C10-C11 89°	2.0
4	C1-C2-N4-C5 0°; C2-N4-C5-C6 179°; C5-C6-C7-O8 -1°; C6-C7-C9-C10 -70°; C7-C9-C10-C11 92°	3.1
5	C1-C2-N4-C5 177°; C2-N4-C5-C6 180°; C5-C6-C7-O8 0°; C6-C7-C9-C10 172°; C7-C9-C10-C11 -159°	3.5

### CC(=O)N/C=C\C(=O)CC1CC1

conformer	shape	relative energy (kJ/mol)
1	C1-C2-N4-C5 -179°; C2-N4-C5-C6 -180°; C5-C6-C7-O8 0°; C6-C7-C9-C10 173°; C7-C9-C10-C11 -88°; hydrogen bond N4-H···O8 1.91 Å	0.0
2	C1-C2-N4-C5 -178°; C2-N4-C5-C6 -180°; C5-C6-C7-O8 0°; C6-C7-C9-C10 -172°; C7-C9-C10-C11 158°; hydrogen bond N4-H···O8 1.91 Å	0.3
3	C1-C2-N4-C5 178°; C2-N4-C5-C6 -180°; C5-C6-C7-O8 -1°; C6-C7-C9-C10 -75°; C7-C9-C10-C11 -148°; hydrogen bond N4-H···O8 1.90 Å	0.3
4	C1-C2-N4-C5 -178°; C2-N4-C5-C6 -179°; C5-C6-C7-O8 -1°; C6-C7-C9-C10 50°; C7-C9-C10-C11 -93°; hydrogen bond N4-H···O8 1.91 Å	1.6
5	C1-C2-N4-C5 178°; C2-N4-C5-C6 180°; C5-C6-C7-O8 1°; C6-C7-C9-C10 -94°; C7-C9-C10-C11 29°; hydrogen bond N4-H···O8 1.90 Å	4.6